Isomers, calculated (gas phase, 298.15 K):

**C14H19NO4S (±0.9 kcal/mol)**

| isomer | enthalpy above the lowest of these (kcal/mol) |
| --- | --- |
| CCO[C@H]1O[C@H](/C=N/O)SC[C@H]1[C@@H](O)c1ccccc1 | 59.2 |
| CS(=O)(=O)c1cc(CC2(C=O)CCCC2)cc(NO)c1 | 55.9 |
| COC(=O)[C@H]1CCC[C@H](S(=O)(=O)Nc2ccccc2)C1 | 0.0 |

**C4H7F3Si (±0.18 kcal/mol)**

| isomer | enthalpy above the lowest of these (kcal/mol) |
| --- | --- |
| C/C(=C/[SiH3])C(F)(F)F | 0.8 |
| C/C(=C\[SiH3])C(F)(F)F | 0.0 |